## Computed conformers of CC(=O)C[C@H]1C=C[C@H]([N+](=O)[O-])C=C1 (gas phase, atoms numbered as in the SMILES, hydrogens last, from a machine-learned potential, ±0.1 kcal/mol)

conformer: shape, ΔE (kcal/mol)
1: C1-C2-C4-C5 170°; C2-C4-C5-C6 168°; C7-C8-N9-O10 -15°, 0.00
2: C1-C2-C4-C5 -168°; C2-C4-C5-C6 67°; C7-C8-N9-O10 -13°, 0.06
3: C1-C2-C4-C5 85°; C2-C4-C5-C6 65°; C7-C8-N9-O10 115°, 2.26
4: C1-C2-C4-C5 180°; C2-C4-C5-C6 -64°; C7-C8-N9-O10 118°, 2.46
5: C1-C2-C4-C5 101°; C2-C4-C5-C6 -65°; C7-C8-N9-O10 -62°, 2.48